## Computed bonds broken and formed (gas phase, 298.15 K, bond dissociation enthalpies in kJ/mol, machine-learned potential, ±2 kJ/mol)

CC(=O)OCC(=O)C=CCCl + hydrogen sulfide, S → CC(=O)OCC(=O)C=CC(S)Cl + hydrogen, [H][H]; broken C-H in CC(=O)OCC(=O)C=CCCl 338, S-H in hydrogen sulfide, S 380; formed C-S in CC(=O)OCC(=O)C=CC(S)Cl 222, H-H in hydrogen, [H][H] 435; ΔH 718 - 657 = 61 kJ/mol

CCc1c[nH]c(C(C)(C)C)n1 + hydrogen peroxide, OO → water, O + CC(C)(C)c1nc(CCO)c[nH]1; broken H-C in CCc1c[nH]c(C(C)(C)C)n1 425, O-O in hydrogen peroxide, OO 210; formed H-O in water, O 496, C-O in CC(C)(C)c1nc(CCO)c[nH]1 411; ΔH 635 - 907 = -272 kJ/mol

C#CC(CO)CO + chlorine, ClCl → C#CC(Cl)CO + OCCl; broken C-C in C#CC(CO)CO 323, Cl-Cl in chlorine, ClCl 242; formed C-Cl in C#CC(Cl)CO 303, C-Cl in OCCl 348; ΔH 565 - 651 = -86 kJ/mol

CSC1CCN(O)C1 + hydrogen, [H][H] → ON1CCCC1 + methanethiol, CS; broken C-S in CSC1CCN(O)C1 298, H-H in hydrogen, [H][H] 435; formed C-H in ON1CCCC1 409, S-H in methanethiol, CS 360; ΔH 733 - 769 = -36 kJ/mol

CCCCCC=O + chloromethane, CCl → CCCC=O + CCCCl; broken C-C in CCCCCC=O 372, C-Cl in chloromethane, CCl 350; formed C-C in CCCC=O 374, C-Cl in CCCCl 356; ΔH 722 - 730 = -8 kJ/mol